Geometry (computed, gas phase, Å, at the energy minimum)

27
C10H16O
H -3.07 -1.48 -1.92
H -1.53 1.53 0.61
C 0.28 1.87 -0.58
C -0.74 -0.92 -0.71
H 2.28 -1.55 0.50
C 0.89 -1.84 2.11
C 1.22 -1.77 0.62
C 1.01 0.68 0.02
C 1.25 3.00 -0.86
H 0.72 3.85 -1.31
H -0.96 -3.06 -0.36
H 1.73 3.33 0.06
C -1.42 -2.19 -0.82
H -3.09 -3.28 -1.52
H -0.36 2.63 1.34
H -0.19 1.57 -1.52
H -0.17 -2.06 2.26
H 2.04 2.69 -1.55
H 1.10 -0.88 2.58
C -0.81 2.32 0.40
H 1.03 -2.74 0.15
C -2.59 -2.33 -1.45
H -1.25 -0.08 -1.18
H 1.48 -2.61 2.60
H -1.35 3.18 -0.01
O 2.05 0.84 0.62
C 0.44 -0.70 -0.08
SMILES: C=C/C=C(\CC)C(=O)C(C)C

20
C7H11FO
H -0.08 1.61 -0.57
C -0.72 -1.02 -0.34
H -1.37 0.04 -1.84
H 2.45 -0.94 -1.76
H 0.63 1.86 1.02
F -1.29 1.17 2.60
C -1.63 0.45 1.47
C 1.61 -0.63 -1.14
C 0.47 1.11 0.24
O -1.77 -0.53 -1.18
H -1.13 -1.93 0.11
H 0.21 -0.58 1.52
H -2.26 -0.39 1.79
H -2.22 1.10 0.82
H 0.41 -2.21 -1.82
C 1.80 0.58 -0.28
C -0.38 -0.03 0.78
H 2.32 1.35 -0.85
C 0.49 -1.36 -1.16
H 2.45 0.33 0.56
SMILES: O[C@H]1C=CCC[C@H]1CF

20
C7H11FO
H 0.69 -2.83 0.44
C 0.13 1.02 0.66
H 0.13 -1.52 -1.68
H -0.99 -2.36 0.30
C 0.10 -1.24 1.74
H 0.11 -1.84 2.64
C 0.16 0.09 1.84
C 0.38 -1.04 -0.73
H -1.42 0.13 -0.51
C -0.34 0.30 -0.61
H -0.48 0.64 -2.74
C 0.02 -1.96 0.43
H 1.46 -0.87 -0.74
C -0.07 1.12 -1.85
H 1.00 1.28 -1.98
H 0.21 0.57 2.80
H 1.14 1.41 0.48
H -0.84 2.65 0.25
F -0.67 2.38 -1.76
O -0.73 2.09 1.03
SMILES: O[C@H]1C=CCC[C@@H]1CF

23
C9H12O2
C -1.32 -1.77 -0.64
H -0.84 -3.53 0.49
H 2.52 1.18 -0.53
H 1.16 3.50 2.44
H 1.15 -2.54 1.55
H 1.10 4.15 0.79
C -0.94 -0.46 -0.92
H -2.25 -2.84 -2.25
C 0.96 -0.65 0.57
H -3.27 -1.60 -1.53
H -0.10 2.94 1.32
C 0.20 0.09 -0.33
C 0.94 3.26 1.40
C 1.73 1.91 -0.33
O 1.83 2.22 1.02
H -1.51 0.15 -1.61
C 0.57 -1.96 0.85
C -0.55 -2.52 0.25
C -2.53 -2.37 -1.31
H -2.98 -3.13 -0.68
H 1.81 -0.21 1.08
H 1.84 2.80 -0.95
O 0.48 1.38 -0.69
SMILES: COCOc1cccc(C)c1

23
C8H14O
H -4.08 -1.35 -0.10
C -3.27 -0.67 0.11
H 2.80 -0.86 0.37
C -1.87 -1.16 -0.11
H 2.45 1.55 1.24
C -0.86 -0.21 -0.65
H 1.47 2.67 0.30
H -1.75 -2.17 -0.45
C 2.18 1.85 0.23
H -2.00 -0.11 1.83
H 1.34 1.01 -1.55
C 2.56 -0.49 -0.63
H 3.50 -0.18 -1.10
H 2.15 -1.32 -1.20
C 0.31 0.23 0.11
H -2.58 -1.85 1.88
H 0.41 -0.16 1.12
C -2.38 -0.96 1.29
H 3.09 2.22 -0.26
C 1.59 0.68 -0.54
O -0.82 1.09 -0.05
H -0.78 -0.18 -1.74
H -3.46 0.37 -0.10
SMILES: CC(C)[C@H]1O[C@@H]1C1CC1

23
C7H12F3N
H 1.30 -0.19 1.39
C 0.27 -0.92 -0.38
N -1.18 -0.46 2.04
H -1.53 1.62 -0.57
F 2.49 -1.60 -0.79
C 1.32 -1.31 -1.39
H -0.65 1.58 1.64
H 0.09 -1.81 0.21
H -2.64 0.48 0.17
H 1.48 2.20 0.69
H -0.60 -0.51 2.87
F 0.95 -2.41 -2.06
F 1.57 -0.37 -2.31
C 1.37 1.40 -0.04
H -0.88 -0.07 -2.03
H 2.36 1.14 -0.40
H 0.81 1.80 -0.89
C -1.60 0.64 -0.09
C 0.67 0.21 0.59
H -1.74 -1.30 -1.12
C -0.70 0.60 1.15
C -1.05 -0.46 -1.03
H -2.12 -0.26 2.35
SMILES: C[C@H]1[C@H](N)CC[C@H]1C(F)(F)F